**Enthalpies of homolysis, calculated (isolated molecules, 298.15 K, from a machine-learned potential, ±0.5 kcal/mol)**

CCc1cc(O)on1

bond,radicals formed,enthalpy of homolysis (kcal/mol)
C-C,[CH3] (methyl radical) + [CH2]c1cc(O)on1,81.3
C-C,[CH2]C (ethyl radical) + Oc1c[c]no1,108.2
C-O,CCc1c[c]on1 + [OH] (hydroxyl radical),118.4
C-H,[CH2]Cc1cc(O)on1 + [H] (hydrogen atom),101.9
C-H,C[CH]c1cc(O)on1 + [H] (hydrogen atom),90.2
C-H,CCc1[c]c(O)on1 + [H] (hydrogen atom),122.3
O-H,CCc1cc([O])on1 + [H] (hydrogen atom),77.9

O=[N+]([O-])COC[N+](=O)[O-]

bond,radicals formed,enthalpy of homolysis (kcal/mol)
C-O,[CH2][N+](=O)[O-] + [O]C[N+](=O)[O-],85.9
C-H,O=[N+]([O-])[CH]OC[N+](=O)[O-] + [H] (hydrogen atom),96.8
C-N,O=[N+][O-] + [CH2]OC[N+](=O)[O-],58.8

FCC1=CC1

bond,radicals formed,enthalpy of homolysis (kcal/mol)
C-F,[F] (fluorine atom) + [CH2]C1=CC1,94.8
C-C,[CH2]F + [C]1=CC1,101.3
C-H,F[CH]C1=CC1 + [H] (hydrogen atom),83.5
C-H,FCC1=[C]C1 + [H] (hydrogen atom),109.8
C-H,FCC1=C[CH]1 + [H] (hydrogen atom),99.5

C=CC(OC)SC#N

bond,radicals formed,enthalpy of homolysis (kcal/mol)
C-C,[CH]=C (vinyl radical) + CO[CH]SC#N,97.2
C-O,C=C[CH]SC#N + C[O] (methoxy radical),71.6
C-O,C=CC([O])SC#N + [CH3] (methyl radical),85.1
C-S,C=C[CH]OC + N#C[S],53.8
C-S,C=CC([S])OC + [C]#N,101.7
C-H,[CH]=CC(OC)SC#N + [H] (hydrogen atom),112.8
C-H,C=[C]C(OC)SC#N + [H] (hydrogen atom),110.6
C-H,C=C[C](OC)SC#N + [H] (hydrogen atom),83.4
C-H,[CH2]OC(C=C)SC#N + [H] (hydrogen atom),98.4

C=CCNC(=O)CCO

bond,radicals formed,enthalpy of homolysis (kcal/mol)
C-C,[CH]=C (vinyl radical) + [CH2]NC(=O)CCO,93.9
C-N,[CH2]C=C (allyl radical) + [NH]C(=O)CCO,82.2
C-N,C=CC[NH] + O=[C]CCO,98.6
C-C,C=CCN[C]=O + [CH2]CO,90.8
C-C,[CH2]C(=O)NCC=C + [CH2]O,86.3
C-O,[CH2]CC(=O)NCC=C + [OH] (hydroxyl radical),97.0
C-H,[CH]=CCNC(=O)CCO + [H] (hydrogen atom),111.4
C-H,C=[C]CNC(=O)CCO + [H] (hydrogen atom),109.4
C-H,C=C[CH]NC(=O)CCO + [H] (hydrogen atom),79.7
N-H,C=CC[N]C(=O)CCO + [H] (hydrogen atom),108.3
C-H,C=CCNC(=O)[CH]CO + [H] (hydrogen atom),96.2
C-H,C=CCNC(=O)C[CH]O + [H] (hydrogen atom),93.8
O-H,C=CCNC(=O)CC[O] + [H] (hydrogen atom),107.3

O=C1CCC(C(F)F)N1

bond,radicals formed,enthalpy of homolysis (kcal/mol)
C-C,O=C1CC[CH]N1 + F[CH]F,88.7
C-F,O=C1CCC([CH]F)N1 + [F] (fluorine atom),121.5
C-H,O=C1[CH]CC(C(F)F)N1 + [H] (hydrogen atom),95.2
C-H,O=C1C[CH]C(C(F)F)N1 + [H] (hydrogen atom),98.2
C-H,O=C1CC[C](C(F)F)N1 + [H] (hydrogen atom),93.1
C-H,O=C1CCC([C](F)F)N1 + [H] (hydrogen atom),102.3
N-H,O=C1CCC(C(F)F)[N]1 + [H] (hydrogen atom),109.6